# Computed reaction thermochemistry (isolated molecules, 298.15 K, from a machine-learned potential, ±0.7 kcal/mol)

reaction: ΔH (kcal/mol)
COC(=O)CC(N)CBr + chlorine, ClCl ⇌ NC(CBr)CC(=O)OCCl + hydrogen chloride, Cl: -26.6
COC(=O)CC(N)CBr + water, O ⇌ methanol, CO + NC(CBr)CC(=O)O: 5.0
COC(=O)CC(N)CBr + methane, C ⇌ CCC(N)CBr + methyl formate, COC=O: 10.4
COC(=O)CC(N)CBr + chlorine, ClCl ⇌ COC(=O)CC(N)(Cl)CBr + hydrogen chloride, Cl: -32.4
COC(=O)CC(N)CBr ⇌ C=C(N)CC(=O)OC + hydrogen bromide, Br: 11.7
COC(=O)CC(N)CBr + methane, C ⇌ bromomethane, CBr + COC(=O)CC(C)N: 4.3
COC(=O)CC(N)CBr + hydrogen chloride, Cl ⇌ COC(=O)CC(N)CCl + hydrogen bromide, Br: 2.2
COC(=O)CC(N)CBr + ammonia, N ⇌ COC(=O)CC(N)CN + hydrogen bromide, Br: 5.2
COC(=O)CC(N)CC#N + chlorine, ClCl ⇌ COC(=O)CC(N)C(Cl)C#N + hydrogen chloride, Cl: -24.7
COC(=O)CC(N)CC#N + chlorine, ClCl ⇌ COC(=O)CC(N)(Cl)CC#N + hydrogen chloride, Cl: -33.4
COC(=O)CC(N)CC#N + water, O ⇌ COC(=O)CC(N)CC(N)=O: -18.9
COC(=O)CC(N)CC#N + methane, C ⇌ acetonitrile, CC#N + COC(=O)CC(C)N: 1.8
COC(=O)CC(N)CC#N + methane, C ⇌ CCC#N + COC(=O)CCN: 5.8
COC(=O)CC(N)CC#N + water, O ⇌ methanol, CO + N#CCC(N)CC(=O)O: 5.1
COC(=O)CC(N)CC(=O)O + chlorine, ClCl ⇌ COC(=O)C(Cl)C(N)CC(=O)O + hydrogen chloride, Cl: -25.1
COC(=O)CC(N)CC(=O)O + methane, C ⇌ CCC(=O)OC + NCCC(=O)O: 6.0
COC(=O)CC(N)CC(=O)O ⇌ COC(=O)CC(C)N + carbon dioxide, O=C=O: -6.4
COC(=O)CC(N)CC(=O)O + methane, C ⇌ acetic acid, CC(=O)O + COC(=O)CC(C)N: 2.7
COC(=O)CC(N)CC(=O)O + methanol, CO ⇌ COC(=O)CC(N)CC(=O)OC + water, O: -4.4
COC(=O)CC(N)CC(=O)O + chlorine, ClCl ⇌ COC(=O)CC(N)C(Cl)C(=O)O + hydrogen chloride, Cl: -25.2
COC(=O)CC(N)CC(=O)O + methylamine, CN ⇌ CNC(=O)CC(N)CC(=O)OC + water, O: -7.5
COC(=O)CC(N)CC(=O)O + water, O ⇌ methanol, CO + NC(CC(=O)O)CC(=O)O: 5.1
COC(=O)CC(N)CC(F)(F)F + methane, C ⇌ CC(F)(F)F + COC(=O)CC(C)N: 0.5
COC(=O)CC(N)CC(F)(F)F + water, O ⇌ methanol, CO + NC(CC(=O)O)CC(F)(F)F: 5.0
COC(=O)CC(N)CC(F)(F)F + methane, C ⇌ CCC(=O)OC + NCCC(F)(F)F: 6.1
COC(=O)CC(N)CC(F)(F)F + chlorine, ClCl ⇌ COC(=O)C(Cl)C(N)CC(F)(F)F + hydrogen chloride, Cl: -24.6
COC(=O)CC(N)CC(F)(F)F + chlorine, ClCl ⇌ COC(=O)CC(N)C(Cl)C(F)(F)F + hydrogen chloride, Cl: -25.2
COC(=O)CC(N)CC(N)=O + methane, C ⇌ acetamide, CC(N)=O + COC(=O)CC(C)N: 4.7
COC(=O)CC(N)CC(N)=O + chlorine, ClCl ⇌ COC(=O)CC(N)C(Cl)C(N)=O + hydrogen chloride, Cl: -27.7
COC(=O)CC(N)CC(N)=O + water, O ⇌ methanol, CO + NC(=O)CC(N)CC(=O)O: 4.7
COC(=O)CC(N)CC(N)=O + methane, C ⇌ CCC(N)CC(=O)OC + formamide, NC=O: 10.9
COC(=O)CC(N)CC(N)=O + water, O ⇌ COC(=O)CC(N)CC(=O)O + ammonia, N: 2.1
COC(=O)CC(N)CC(N)=O + chlorine, ClCl ⇌ COC(=O)C(Cl)C(N)CC(N)=O + hydrogen chloride, Cl: -25.0
COC(=O)CC(N)CC1CC1 + chlorine, ClCl ⇌ COC(=O)CC(N)CC1(Cl)CC1 + hydrogen chloride, Cl: -30.8
COC(=O)CC(N)CC1CC1 + methane, C ⇌ ethylcyclopropane, CCC1CC1 + COC(=O)CCN: 5.6
COC(=O)CC(N)CC1CC1 + chlorine, ClCl ⇌ COC(=O)CC(N)C(Cl)C1CC1 + hydrogen chloride, Cl: -31.1
COC(=O)CC(N)CC1CC1 + hydrogen, [H][H] ⇌ CCCCC(N)CC(=O)OC: -34.5
COC(=O)CC(N)CC1CC1 + methane, C ⇌ CCC(N)CC1CC1 + methyl formate, COC=O: 10.9
COC(=O)CC(N)CC1CC1 + hydrogen, [H][H] ⇌ COC(=O)CC(N)CC(C)C: -37.1
COC(=O)CC(N)CC1CC1 + water, O ⇌ methanol, CO + NC(CC(=O)O)CC1CC1: 3.9